Distorted molecules, calculated positions (Å) and forces (kJ/mol/Å, ±0.9). Atoms in the order of the SMILES, hydrogens last

**OB(O)C1=C[C@H](B(O)O)C1**

Energy above the relaxed shape: 213.5 kJ/mol

Positions:
O1 2.537 -2.280 0.633
B2 1.736 -1.283 1.109
O3 2.264 -0.925 2.347
C4 0.451 -0.677 0.543
C5 -0.211 -1.070 -0.661
C6 -1.318 0.051 -0.405
B7 -1.176 1.227 -1.407
O8 -2.288 1.901 -1.911
O9 -0.018 1.867 -1.794
C10 -0.695 0.186 1.053
H11 2.190 -2.445 -0.296
H12 1.628 -0.114 2.867
H13 -0.007 -1.591 -1.515
H14 -2.207 -0.425 -0.534
H15 -2.094 2.659 -2.320
H16 0.686 1.290 -1.334
H17 -0.343 1.177 1.245
H18 -1.252 -0.143 1.851

Forces:
O1 -151.9 -5.2 -311.2
B2 155.3 7.4 272.2
O3 -336.0 397.2 208.7
C4 -143.5 -245.8 -268.1
C5 9.0 461.4 470.8
C6 276.1 -140.6 -23.2
B7 -108.6 289.3 -93.9
O8 -108.5 -538.3 302.3
O9 177.4 -264.4 183.8
C10 177.1 88.1 -322.0
H11 95.8 -19.8 159.1
H12 278.9 -362.9 -241.1
H13 67.5 -146.7 -182.4
H14 -298.7 -76.0 24.5
H15 129.1 414.9 -242.0
H16 -90.1 156.9 -120.6
H17 -2.0 85.3 31.0
H18 -127.0 -100.6 152.0

**COC(=O)c1ccc(P(C)(C)=O)cc1**

Energy above the relaxed shape: 36.0 kJ/mol

Positions:
C1 -3.891 2.486 2.566
O2 -2.907 1.529 2.080
C3 -2.136 2.015 1.064
O4 -2.273 3.126 0.601
C5 -1.135 1.002 0.595
C6 -1.046 -0.259 1.184
C7 -0.091 -1.178 0.706
C8 0.734 -0.765 -0.331
P9 1.939 -1.969 -0.927
C10 3.540 -1.160 -0.778
C11 1.683 -2.189 -2.680
O12 1.825 -3.259 -0.170
C13 0.678 0.501 -0.909
C14 -0.283 1.389 -0.430
H15 -3.419 3.349 2.926
H16 -4.412 1.952 3.325
H17 -4.549 2.750 1.745
H18 -1.760 -0.551 2.000
H19 -0.043 -2.176 1.120
H20 3.614 -0.261 -1.299
H21 3.734 -0.984 0.331
H22 4.348 -1.876 -1.141
H23 1.758 -1.199 -3.200
H24 0.733 -2.584 -2.824
H25 2.452 -2.852 -3.084
H26 1.353 0.780 -1.701
H27 -0.435 2.364 -0.840

Forces:
C1 4.4 -133.0 -131.3
O2 27.1 76.9 -43.7
C3 -51.5 -14.0 34.2
O4 14.8 -53.6 22.0
C5 -37.4 18.3 55.4
C6 -42.0 -79.0 57.6
C7 -99.6 90.5 32.3
C8 85.2 -63.0 -52.8
P9 9.7 -152.6 101.9
C10 119.4 -212.0 186.3
C11 163.9 171.9 -41.2
O12 19.8 100.9 -53.5
C13 -81.1 30.7 63.8
C14 27.7 -37.2 -27.3
H15 66.3 110.1 54.3
H16 -37.0 -21.0 53.7
H17 -11.2 5.6 2.4
H18 88.0 40.0 -93.6
H19 23.8 5.3 -15.1
H20 7.1 148.1 -83.8
H21 -25.7 -16.1 -135.4
H22 -103.4 82.5 38.4
H23 -9.1 -77.7 29.5
H24 -160.5 -75.2 -35.1
H25 -15.2 5.0 13.8
H26 3.9 6.5 -11.9
H27 12.7 42.2 -21.5

**Cc1ccc(COCCCO)cc1**

Energy above the relaxed shape: 106.2 kJ/mol

Positions:
C1 3.721 -1.879 -1.173
C2 2.405 -1.583 -0.320
C3 1.604 -2.413 0.090
C4 0.474 -2.024 0.806
C5 0.236 -0.683 1.081
C6 -0.981 -0.250 1.856
O7 -1.694 0.799 1.220
C8 -2.318 0.381 0.010
C9 -2.889 1.597 -0.686
C10 -1.821 2.624 -1.032
O11 -1.349 3.326 0.105
C12 1.148 0.268 0.618
C13 2.267 -0.122 -0.101
H14 3.602 -1.612 -2.223
H15 3.882 -2.953 -1.116
H16 4.617 -1.378 -0.808
H17 1.773 -3.463 -0.112
H18 -0.228 -2.772 1.149
H19 -0.696 0.147 2.830
H20 -1.644 -1.107 2.018
H21 -1.578 -0.104 -0.634
H22 -3.099 -0.350 0.243
H23 -3.648 2.066 -0.060
H24 -3.375 1.259 -1.603
H25 -2.228 3.375 -1.708
H26 -0.992 2.126 -1.550
H27 -1.237 2.664 0.797
H28 0.971 1.318 0.812
H29 2.964 0.628 -0.454

Forces:
C1 -146.1 -71.8 82.8
C2 932.5 952.7 -483.2
C3 -563.8 -670.6 283.8
C4 -106.5 60.5 68.8
C5 -29.0 -96.2 6.4
C6 0.3 -1.0 2.4
O7 1.3 -1.4 -1.4
C8 0.6 -0.9 1.4
C9 3.3 1.7 0.9
C10 -2.2 1.9 0.0
O11 0.1 -2.2 0.4
C12 88.5 47.8 -49.6
C13 -146.0 -181.0 71.9
H14 -20.8 5.6 9.1
H15 24.1 -10.1 -16.0
H16 -26.1 9.1 24.7
H17 -13.7 -13.3 7.2
H18 -3.2 2.6 1.6
H19 0.6 -0.1 -1.6
H20 1.5 0.6 0.1
H21 -0.4 -0.4 -0.5
H22 -0.2 0.0 -0.3
H23 -1.3 0.5 0.6
H24 -1.0 -0.4 -2.0
H25 0.5 -0.9 1.2
H26 0.7 -0.5 0.1
H27 0.1 1.4 -1.8
H28 -4.6 4.6 3.3
H29 10.9 -38.2 -10.4

**C=CCc1ncccc1[SiH3]**

Energy above the relaxed shape: 464.4 kJ/mol

Positions:
C1 0.638 -0.830 2.915
C2 0.484 0.287 2.218
C3 -0.741 0.711 1.455
C4 -0.289 0.693 -0.074
N5 -0.392 1.988 -0.496
C6 -0.031 2.189 -1.800
C7 0.229 1.335 -2.559
C8 0.193 -0.080 -2.300
C9 -0.090 -0.302 -0.779
Si10 -0.242 -2.106 -0.364
H11 1.642 -0.996 3.469
H12 -0.043 -1.586 2.917
H13 1.452 0.924 2.164
H14 -1.030 1.553 1.750
H15 -1.515 -0.190 1.513
H16 0.144 3.268 -2.092
H17 0.485 1.447 -3.742
H18 0.360 -0.747 -3.028
H19 -1.362 -2.308 0.529
H20 1.003 -2.561 0.313
H21 -0.476 -2.851 -1.609

Forces:
C1 361.0 112.5 92.2
C2 173.2 108.3 19.1
C3 285.7 -1011.7 -359.4
C4 -372.6 969.8 673.8
N5 114.3 -3.8 -106.8
C6 -291.7 1325.5 1091.9
C7 420.6 -1446.2 -1481.1
C8 -134.4 471.9 698.1
C9 231.1 -843.6 -945.0
Si10 75.6 6.4 34.1
H11 -181.8 9.8 -105.1
H12 -190.2 -180.2 34.5
H13 -196.0 -54.1 2.0
H14 -271.7 659.4 179.7
H15 114.2 208.6 36.8
H16 -75.2 -107.3 46.9
H17 -48.9 58.4 282.6
H18 46.9 -251.7 -201.5
H19 -43.2 -17.2 33.8
H20 -21.9 -12.5 -17.5
H21 5.1 -2.1 -9.2

**O=C(O)C/C=N\O**

Energy above the relaxed shape: 25.7 kJ/mol

Positions:
O1 0.035 2.305 -0.033
C2 0.761 1.373 -0.163
O3 2.095 1.426 -0.470
C4 0.274 -0.089 -0.119
C5 -1.112 -0.189 0.305
N6 -1.693 -1.305 0.471
O7 -0.876 -2.342 0.153
H8 2.303 2.378 -0.516
H9 0.984 -0.611 0.617
H10 0.500 -0.536 -1.074
H11 -1.706 0.669 0.508
H12 -1.466 -3.149 0.305

Forces:
O1 8.5 101.4 20.8
C2 14.0 -193.6 -75.0
O3 -78.7 83.0 34.0
C4 275.0 83.6 121.6
C5 -38.2 -43.0 6.0
N6 -125.8 52.9 27.3
O7 -54.4 -282.2 11.3
H8 2.3 -46.0 -1.0
H9 -103.7 45.0 -93.5
H10 -10.5 -23.1 -32.9
H11 -20.0 50.6 13.5
H12 131.7 171.6 -32.2

**CC(C)C[C@H](Br)c1ccc(Cl)cc1**

Energy above the relaxed shape: 127.5 kJ/mol

Positions:
C1 1.497 2.687 -0.622
C2 1.110 1.378 -0.129
C3 2.124 0.922 0.898
C4 1.038 0.327 -1.347
C5 0.720 -1.072 -0.866
Br6 0.631 -2.091 -2.562
C7 -0.627 -1.245 -0.251
C8 -0.725 -1.940 0.980
C9 -1.878 -1.957 1.719
C10 -2.982 -1.434 1.174
Cl11 -4.512 -1.521 2.094
C12 -2.975 -0.725 -0.013
C13 -1.806 -0.749 -0.755
H14 1.418 3.363 0.214
H15 2.375 2.652 -1.162
H16 0.634 3.079 -1.318
H17 0.090 1.274 0.348
H18 3.136 0.818 0.406
H19 2.235 1.663 1.623
H20 1.848 -0.089 1.398
H21 2.017 0.437 -1.832
H22 0.269 0.746 -1.993
H23 1.539 -1.491 -0.354
H24 0.238 -2.287 1.344
H25 -1.823 -2.535 2.656
H26 -3.961 -0.370 -0.380
H27 -1.743 -0.097 -1.569

Forces:
C1 -463.9 199.4 -72.9
C2 -114.2 -382.7 8.3
C3 61.5 -269.7 -81.0
C4 32.4 206.7 182.8
C5 -113.1 77.6 -230.3
Br6 22.9 -54.5 -25.7
C7 13.5 -118.7 198.6
C8 184.6 118.4 -125.9
C9 168.9 -217.1 142.7
C10 -276.6 102.5 54.7
Cl11 75.5 4.1 -48.4
C12 -119.6 -98.7 -37.6
C13 -6.3 137.9 49.4
H14 81.5 58.0 11.0
H15 196.8 30.8 -79.2
H16 164.7 -59.6 81.8
H17 86.1 80.6 -40.4
H18 -90.4 -9.9 46.2
H19 12.5 102.9 145.1
H20 49.2 167.0 -72.2
H21 -27.9 -57.1 -15.1
H22 0.6 -38.1 -28.5
H23 56.0 -59.1 84.4
H24 -35.4 -34.5 39.7
H25 -54.7 60.4 -43.2
H26 108.6 5.7 10.3
H27 -13.1 47.9 -154.4